## Reaction energies (calculated, gas phase, 298.15 K, ±0.03 eV)

reaction	reaction enthalpy (eV)
C#Cc1ccc2c(SC)c[nH]c2c1 + ClCl → C#Cc1ccc2c(SCCl)c[nH]c2c1 + Cl	-1.210
C#Cc1ccc2c(SC)c[nH]c2c1 + OO → C#Cc1ccc2c(S(C)=O)c[nH]c2c1 + O	-2.167
O=C(O)c1ncccc1O + O[N+](=O)[O-] → O=C(O)c1nc([N+](=O)[O-])ccc1O + O	-1.189
O=C(O)c1ncccc1O + ClCl → O=C(O)c1nc(Cl)ccc1O + Cl	-1.260